**Heats of reaction, calculated (gas phase, 298.15 K, from a machine-learned potential, ±2 kJ/mol)**

reaction,heat of reaction (kJ/mol),ΔG (kJ/mol),log10 K
CO + CSC(C)CO = CSC(CO)CO + C,-24.5,-16.2,2.8
CSC(Cl)(CO)CO + Cl = CSC(CO)CO + ClCl,129.8,122.6,-21.5